Acidities of CC(=O)Oc1nc(C(C)C)cs1 (computed, gas phase, 298.15 K, ±0.02 eV)

{"ion_formed": "[CH2-]C(=O)Oc1nc(C(C)C)cs1", "atom": "C", "deprotonation_enthalpy_ev": 15.322}